**Vibrations, calculated (isolated molecules, harmonic)**

**C=C[C@H](COC)N/C=C\P(C)C, C9H18NOP**

Harmonic vibrations (cm^-1): 29, 35, 48, 70, 76, 114, 124, 157, 188, 200, 217, 219, 229, 247, 279, 320, 359, 381, 444, 474, 556, 618, 688, 695, 724, 728, 758, 771, 830, 889, 894, 928, 950, 968, 974, 992, 1004, 1024, 1088, 1134, 1157, 1165, 1192, 1199, 1237, 1271, 1290, 1310, 1312, 1322, 1326, 1364, 1389, 1421, 1451, 1466, 1467, 1475, 1478, 1481, 1482, 1501, 1508, 1522, 1670, 1695, 2980, 2987, 3000, 3023, 3024, 3034, 3057, 3109, 3110, 3128, 3129, 3131, 3143, 3146, 3156, 3165, 3239, 3530
Zero-point energy: 680 kJ/mol
Entropy at 298.15 K (vibrations below 60 cm^-1 counted as 60): 532.2 J/(mol K)
Rotational constants (GHz): 1.012, 0.389, 0.309

**C=C[C@H](COC)N/C=C\c1ccc(F)cc1, C13H16FNO**

Harmonic vibrations (cm^-1): 24, 29, 52, 71, 85, 91, 120, 149, 169, 204, 235, 246, 307, 318, 358, 382, 412, 424, 432, 485, 496, 558, 565, 639, 668, 692, 717, 748, 760, 788, 834, 848, 867, 912, 951, 962, 966, 978, 989, 1004, 1024, 1033, 1091, 1114, 1144, 1157, 1164, 1178, 1191, 1196, 1226, 1236, 1263, 1270, 1294, 1308, 1316, 1326, 1336, 1364, 1414, 1433, 1435, 1462, 1481, 1499, 1501, 1508, 1523, 1554, 1632, 1656, 1694, 1700, 2982, 2989, 3000, 3037, 3058, 3143, 3146, 3156, 3172, 3182, 3191, 3194, 3213, 3214, 3238, 3543
Zero-point energy: 698 kJ/mol
Entropy at 298.15 K (vibrations below 60 cm^-1 counted as 60): 537.8 J/(mol K)
Rotational constants (GHz): 0.845, 0.244, 0.198

**C=C[C@H](Cc1ccccc1)N/C=C/C, C13H17N**

Harmonic vibrations (cm^-1): 33, 41, 59, 77, 102, 126, 148, 203, 222, 243, 297, 301, 354, 372, 403, 412, 486, 530, 575, 595, 628, 666, 713, 728, 765, 794, 832, 851, 862, 929, 934, 937, 946, 967, 989, 1006, 1018, 1019, 1049, 1052, 1064, 1087, 1105, 1136, 1155, 1174, 1199, 1212, 1232, 1246, 1299, 1307, 1328, 1333, 1351, 1353, 1368, 1373, 1422, 1456, 1482, 1489, 1490, 1509, 1522, 1532, 1632, 1653, 1690, 1728, 2957, 3024, 3047, 3081, 3100, 3107, 3139, 3156, 3158, 3169, 3170, 3186, 3188, 3196, 3208, 3235, 3568
Zero-point energy: 705 kJ/mol
Entropy at 298.15 K (vibrations below 60 cm^-1 counted as 60): 499.9 J/(mol K)
Rotational constants (GHz): 1.054, 0.377, 0.323

**C=C[C@H](Cc1ccccc1)N/C=C/C(C)(C)C, C16H23N**

Harmonic vibrations (cm^-1): 25, 28, 37, 60, 73, 85, 104, 129, 196, 213, 242, 246, 281, 292, 310, 315, 332, 344, 354, 388, 411, 420, 462, 475, 494, 530, 574, 596, 628, 656, 701, 713, 761, 808, 827, 832, 857, 862, 931, 935, 937, 940, 950, 959, 971, 974, 989, 1006, 1018, 1019, 1048, 1050, 1051, 1061, 1085, 1108, 1150, 1173, 1199, 1205, 1216, 1233, 1243, 1258, 1299, 1308, 1312, 1329, 1342, 1352, 1355, 1367, 1374, 1395, 1399, 1424, 1456, 1482, 1485, 1490, 1490, 1494, 1508, 1509, 1519, 1527, 1532, 1632, 1653, 1691, 1720, 2958, 3019, 3022, 3028, 3046, 3094, 3098, 3099, 3103, 3104, 3107, 3108, 3138, 3156, 3165, 3169, 3170, 3181, 3187, 3196, 3208, 3234, 3565
Zero-point energy: 927 kJ/mol
Entropy at 298.15 K (vibrations below 60 cm^-1 counted as 60): 570.2 J/(mol K)
Rotational constants (GHz): 0.704, 0.231, 0.199

**C=C[C@H](Cc1ccccc1)N/C=C\C(C)(C)C, C16H23N**

Harmonic vibrations (cm^-1): 28, 38, 50, 56, 72, 82, 98, 145, 185, 208, 219, 248, 269, 276, 293, 301, 321, 370, 384, 391, 398, 411, 446, 483, 543, 564, 595, 628, 658, 684, 713, 728, 746, 760, 781, 830, 862, 891, 924, 939, 943, 945, 945, 953, 962, 970, 990, 1007, 1018, 1021, 1050, 1053, 1054, 1059, 1085, 1115, 1158, 1173, 1180, 1199, 1220, 1232, 1244, 1251, 1280, 1300, 1311, 1319, 1332, 1353, 1361, 1372, 1398, 1404, 1414, 1441, 1459, 1482, 1483, 1487, 1488, 1490, 1491, 1509, 1514, 1528, 1532, 1631, 1653, 1693, 1705, 2963, 3023, 3024, 3028, 3047, 3095, 3099, 3100, 3102, 3105, 3109, 3113, 3141, 3155, 3157, 3169, 3171, 3181, 3187, 3196, 3208, 3235, 3577
Zero-point energy: 927 kJ/mol
Entropy at 298.15 K (vibrations below 60 cm^-1 counted as 60): 569.6 J/(mol K)
Rotational constants (GHz): 0.462, 0.417, 0.254

**C=C[C@H](Cc1ccccc1)N/C=C\C=O, C13H15NO**

Harmonic vibrations (cm^-1): 20, 27, 51, 63, 69, 104, 126, 222, 248, 259, 299, 332, 382, 404, 411, 428, 451, 500, 545, 596, 628, 683, 712, 746, 766, 791, 833, 840, 861, 916, 929, 945, 960, 988, 991, 1006, 1014, 1018, 1019, 1033, 1043, 1050, 1090, 1110, 1158, 1174, 1177, 1201, 1222, 1234, 1279, 1312, 1321, 1334, 1337, 1359, 1368, 1405, 1421, 1468, 1487, 1488, 1516, 1534, 1632, 1633, 1654, 1694, 1703, 2970, 3040, 3054, 3095, 3142, 3150, 3165, 3165, 3172, 3185, 3196, 3207, 3228, 3239, 3397
Zero-point energy: 658 kJ/mol
Entropy at 298.15 K (vibrations below 60 cm^-1 counted as 60): 505.9 J/(mol K)
Rotational constants (GHz): 0.685, 0.497, 0.329